Calculated positions (bohr), a relaxed molecule. Atoms in the order of the SMILES, hydrogens last

atom x y z
F1 -3.058 0.248 -1.722
C2 -0.649 0.702 -1.049
O3 -0.337 1.776 1.336
C4 0.476 -0.755 0.978
Cl5 3.722 -1.297 1.070
H6 0.438 1.507 -2.581
H7 -0.595 -2.180 1.970

Bonds of each atom but hydrogen, with their lengths:
F1: C2 2.542
C2: F1 2.542, O3 2.634, C4 2.738, H6 2.044
O3: C2 2.634, C4 2.682
C4: C2 2.738, O3 2.682, Cl5 3.292, H7 2.040
Cl5: C4 3.292

SMILES: F[C@H]1O[C@@H]1Cl